Calculated bonds broken and formed (gas phase, 298.15 K, bond dissociation enthalpies in kJ/mol, from a machine-learned potential, ±1.9 kJ/mol)

CC(C)CCN=O + methane, C -> CCC(C)CCN=O + hydrogen, [H][H]; broken C-H in CC(C)CCN=O 426.2, C-H in methane, C 438.0; formed C-C in CCC(C)CCN=O 372.7, H-H in hydrogen, [H][H] 435.4; ΔH 864.2 - 808.1 = 56.1 kJ/mol